Computed positions (Å) and forces (kJ/mol/Å, ±0.9), distorted molecules. Atoms in the order of the SMILES, hydrogens last

O=C(F)C1CC1

Energy above the relaxed shape: 21.8 kJ/mol

atom	x (Å)	y (Å)	z (Å)	Fx (kJ/mol/Å)	Fy (kJ/mol/Å)	Fz (kJ/mol/Å)
O1	-0.282	-1.394	-1.659	206.4	144.6	136.0
C2	0.613	-0.737	-1.143	-106.2	-211.4	-285.4
F3	1.864	-0.752	-1.687	-44.1	-21.0	5.8
C4	0.574	0.146	-0.040	-28.4	138.7	138.5
C5	-0.377	-0.228	1.066	26.2	-16.8	215.2
C6	-0.773	0.853	0.156	52.2	112.6	86.8
H7	1.467	0.703	0.233	-20.5	-32.3	-27.0
H8	-0.860	-1.193	0.977	3.5	11.8	-6.9
H9	-0.048	0.032	2.127	-47.8	-34.1	-168.0
H10	-0.720	1.884	0.561	-3.6	-83.4	-51.0
H11	-1.519	0.650	-0.572	-37.6	-8.6	-43.8

COc1ccc(/C=C\C=C/[S@](C)=O)cc1

Energy above the relaxed shape: 601.1 kJ/mol

atom	x (Å)	y (Å)	z (Å)	Fx (kJ/mol/Å)	Fy (kJ/mol/Å)	Fz (kJ/mol/Å)
C1	-2.880	-2.919	3.689	103.9	346.9	689.4
O2	-2.364	-1.625	3.413	-186.2	-53.6	119.6
C3	-1.474	-1.541	2.497	395.9	190.0	-605.9
C4	-0.991	-0.206	2.100	-138.1	-231.1	203.6
C5	-0.068	-0.009	1.014	-364.2	344.5	510.0
C6	0.265	-0.930	0.233	370.6	-1051.9	-473.2
C7	1.298	-0.981	-0.956	-551.7	586.0	102.2
C8	1.142	0.110	-1.849	590.0	-389.7	-47.4
C9	0.348	1.235	-1.884	-412.9	-37.2	190.1
C10	0.477	2.400	-2.535	-89.2	-305.8	249.2
S11	1.770	2.588	-3.491	463.1	-33.4	216.9
C12	2.474	3.943	-2.675	580.1	-429.4	454.0
O13	1.349	3.289	-4.603	-270.9	231.8	-729.4
C14	-0.141	-2.436	0.583	-71.2	500.8	81.0
C15	-1.022	-2.695	1.566	-167.1	260.2	350.3
H16	-3.510	-2.668	4.669	117.8	-82.9	-185.5
H17	-2.079	-3.526	4.024	58.8	-91.8	-2.6
H18	-3.527	-3.332	3.087	-279.1	-176.7	-385.7
H19	-1.405	0.612	2.761	80.5	-72.3	-105.7
H20	0.191	0.978	0.883	85.9	196.7	-46.3
H21	1.843	-1.843	-1.025	156.0	-157.6	-62.5
H22	2.026	0.142	-2.593	-146.1	-13.1	72.4
H23	-0.663	1.030	-1.374	136.5	68.7	-56.6
H24	-0.381	2.941	-2.562	-184.9	222.8	-38.6
H25	3.476	4.308	-2.973	-73.7	-41.7	-72.5
H26	1.941	4.687	-2.272	-263.2	248.0	91.7
H27	2.914	3.263	-1.562	-110.7	194.7	-250.0
H28	0.085	-3.226	-0.009	114.9	-186.4	-202.4
H29	-1.493	-3.623	1.869	55.1	-36.5	-66.2

C=CCC1=C[C@H](F)C1

Energy above the relaxed shape: 25.0 kJ/mol

atom	x (Å)	y (Å)	z (Å)	Fx (kJ/mol/Å)	Fy (kJ/mol/Å)	Fz (kJ/mol/Å)
C1	0.732	2.718	-0.388	131.9	147.7	31.2
C2	0.888	1.496	-0.858	-129.1	-8.9	19.3
C3	-0.282	0.626	-1.171	-37.5	-46.7	119.5
C4	-0.329	-0.564	-0.239	-40.6	-52.5	-48.1
C5	-0.213	-1.916	-0.342	15.1	90.0	-226.1
C6	-0.286	-2.133	1.095	195.1	-112.0	144.3
F7	-1.239	-2.993	1.572	-66.6	-9.0	4.9
C8	-0.539	-0.632	1.242	89.7	52.5	117.9
H9	-0.226	3.198	-0.224	3.9	-20.6	-8.3
H10	1.639	3.332	-0.194	-82.6	-40.9	-0.2
H11	1.843	1.056	-0.969	87.7	-23.3	-17.5
H12	-0.182	0.258	-2.160	-9.8	-35.5	-109.0
H13	-1.234	1.189	-1.077	53.7	-24.0	-8.3
H14	-0.011	-2.545	-1.214	-12.8	2.4	44.8
H15	0.684	-2.517	1.555	-98.5	68.4	-47.2
H16	0.219	-0.107	1.858	-44.7	-13.3	-23.1
H17	-1.520	-0.431	1.626	-55.1	25.4	6.0

OCC/C=C/C=C\CCl

Energy above the relaxed shape: 117.7 kJ/mol

atom	x (Å)	y (Å)	z (Å)	Fx (kJ/mol/Å)	Fy (kJ/mol/Å)	Fz (kJ/mol/Å)
O1	-2.328	0.027	-1.823	-314.3	-465.4	-189.9
C2	-1.657	-1.218	-2.185	-275.5	54.0	-391.2
C3	-0.791	-1.828	-1.218	42.9	104.6	470.3
C4	0.352	-0.880	-0.859	-57.1	-203.8	-316.8
C5	0.364	-0.205	0.235	346.4	285.5	184.3
C6	1.527	0.725	0.532	-65.2	-169.6	-413.4
C7	1.722	1.522	1.518	12.2	224.3	394.8
C8	0.852	1.617	2.741	-143.1	-116.2	-51.3
Cl9	-0.105	3.134	2.809	3.1	8.7	-22.6
H10	-1.706	0.545	-1.485	390.8	346.8	219.0
H11	-1.152	-1.017	-3.188	-17.1	-29.6	119.8
H12	-2.473	-1.953	-2.461	59.3	96.1	37.7
H13	-0.434	-2.784	-1.442	55.4	-129.4	-105.1
H14	-1.380	-2.046	-0.219	82.2	62.7	-168.4
H15	1.104	-0.707	-1.662	-41.3	-15.9	74.1
H16	-0.318	-0.284	1.002	-161.9	-45.9	122.8
H17	2.236	0.872	-0.316	-50.7	-53.4	58.4
H18	2.566	2.206	1.602	-0.9	-22.3	-52.2
H19	0.112	0.784	2.795	46.0	66.9	-21.6
H20	1.343	1.597	3.681	88.9	2.2	51.3